Bond lengths and angles (calculated, gas phase, atoms numbered as in the SMILES, hydrogens last):

NN[C@H]1CCCC[C@@H]2CSCC[C@H]21

bond	length (Å)
N1-N2	1.424
N2-C3	1.463
C3-C4	1.530
C4-C5	1.528
C5-C6	1.527
C6-C7	1.530
C7-C8	1.536
C8-C9	1.527
C9-S10	1.806
S10-C11	1.806
C11-C12	1.521
C12-C13	1.529
C13-C3	1.539
C13-C8	1.537
N1-H14	1.018
N1-H15	1.011
N2-H16	1.011
C3-H17	1.103
C4-H18	1.092
C4-H19	1.093
C5-H20	1.092
C5-H21	1.094
C6-H22	1.092
C6-H23	1.094
C7-H24	1.093
C7-H25	1.094
C8-H26	1.095
C9-H27	1.090
C9-H28	1.093
C11-H29	1.089
C11-H30	1.093
C12-H31	1.093
C12-H32	1.091
C13-H33	1.099

angle	value (degrees)
N1-N2-C3	113.9
N2-C3-C4	109.3
N2-C3-C13	110.7
C4-C3-C13	114.3
C3-C4-C5	112.0
C4-C5-C6	115.6
C5-C6-C7	116.1
C6-C7-C8	112.5
C7-C8-C9	111.1
C7-C8-C13	114.4
C9-C8-C13	109.8
C8-C9-S10	112.9
C9-S10-C11	98.3
S10-C11-C12	113.3

NN[C@H]1CCCC[C@@H]2CSCC[C@@H]21

bond	length (Å)
N1-N2	1.425
N2-C3	1.467
C3-C4	1.527
C4-C5	1.528
C5-C6	1.525
C6-C7	1.526
C7-C8	1.534
C8-C9	1.529
C9-S10	1.804
S10-C11	1.804
C11-C12	1.520
C12-C13	1.533
C13-C3	1.540
C13-C8	1.535
N1-H14	1.017
N1-H15	1.010
N2-H16	1.011
C3-H17	1.105
C4-H18	1.092
C4-H19	1.092
C5-H20	1.095
C5-H21	1.092
C6-H22	1.094
C6-H23	1.092
C7-H24	1.093
C7-H25	1.092
C8-H26	1.095
C9-H27	1.090
C9-H28	1.093
C11-H29	1.092
C11-H30	1.089
C12-H31	1.095
C12-H32	1.092
C13-H33	1.098

angle	value (degrees)
N1-N2-C3	114.7
N2-C3-C4	109.3
N2-C3-C13	107.1
C4-C3-C13	116.5
C3-C4-C5	114.2
C4-C5-C6	116.0
C5-C6-C7	114.9
C6-C7-C8	112.2
C7-C8-C9	112.7
C7-C8-C13	114.2
C9-C8-C13	110.6
C8-C9-S10	114.1
C9-S10-C11	96.0
S10-C11-C12	111.5

NN[C@H]1CCCCC[C@@H]1Sc1c[nH]cn1

bond	length (Å)
N1-N2	1.436
N2-C3	1.462
C3-C4	1.530
C4-C5	1.528
C5-C6	1.526
C6-C7	1.528
C7-C8	1.530
C8-C9	1.529
C9-S10	1.839
S10-C11	1.746
C11:C12	1.369
C12:N13	1.375
N13:C14	1.356
C14:N15	1.311
C9-C3	1.538
N15:C11	1.383
N1-H16	1.017
N1-H17	1.010
N2-H18	1.016
C3-H19	1.095
C4-H20	1.090
C4-H21	1.092
C5-H22	1.094
C5-H23	1.092
C6-H24	1.095
C6-H25	1.092
C7-H26	1.094
C7-H27	1.091
C8-H28	1.094
C8-H29	1.090
C9-H30	1.089
C12-H31	1.074
N13-H32	1.003
C14-H33	1.076

angle	value (degrees)
N1-N2-C3	110.5
N2-C3-C4	110.6
N2-C3-C9	112.1
C4-C3-C9	113.3
C3-C4-C5	112.8
C4-C5-C6	116.0
C5-C6-C7	115.8
C6-C7-C8	112.7
C7-C8-C9	115.6
C8-C9-S10	111.2
C8-C9-C3	116.1
S10-C9-C3	107.6
C9-S10-C11	100.4
S10-C11-C12	127.1

NN[C@H]1CCCCCO1

bond	length (Å)
N1-N2	1.425
N2-C3	1.439
C3-C4	1.523
C4-C5	1.528
C5-C6	1.528
C6-C7	1.524
C7-C8	1.518
C8-O9	1.421
O9-C3	1.428
N1-H10	1.016
N1-H11	1.011
N2-H12	1.012
C3-H13	1.091
C4-H14	1.095
C4-H15	1.090
C5-H16	1.093
C5-H17	1.091
C6-H18	1.095
C6-H19	1.091
C7-H20	1.093
C7-H21	1.092
C8-H22	1.095
C8-H23	1.090

angle	value (degrees)
N1-N2-C3	114.1
N2-C3-C4	108.9
N2-C3-O9	113.5
C4-C3-O9	114.2
C3-C4-C5	114.4
C4-C5-C6	113.3
C5-C6-C7	115.0
C6-C7-C8	114.2
C7-C8-O9	110.8
C8-O9-C3	116.3

NN[C@H]1CCCCN(C(N)=O)[C@@H]1S

bond	length (Å)
N1-N2	1.424
N2-C3	1.459
C3-C4	1.523
C4-C5	1.522
C5-C6	1.523
C6-C7	1.524
C7-N8	1.462
N8-C9	1.371
C9-N10	1.383
C9=O11	1.224
N8-C12	1.442
C12-S13	1.837
C12-C3	1.534
N1-H14	1.011
N1-H15	1.018
N2-H16	1.011
C3-H17	1.101
C4-H18	1.092
C4-H19	1.093
C5-H20	1.092
C5-H21	1.091
C6-H22	1.091
C6-H23	1.092
C7-H24	1.095
C7-H25	1.089
N10-H26	1.005
N10-H27	1.004
C12-H28	1.085
S13-H29	1.338

angle	value (degrees)
N1-N2-C3	114.5
N2-C3-C4	109.7
N2-C3-C12	108.8
C4-C3-C12	116.3
C3-C4-C5	115.4
C4-C5-C6	114.1
C5-C6-C7	115.0
C6-C7-N8	115.9
C7-N8-C9	120.8
C7-N8-C12	124.3
C9-N8-C12	114.9
N8-C9-N10	116.1
N8-C9-O11	122.9
N10-C9-O11	121.0

NN[C@H]1CCCCS1

bond	length (Å)
N1-N2	1.425
N2-C3	1.446
C3-C4	1.518
C4-C5	1.525
C5-C6	1.524
C6-C7	1.519
C7-S8	1.810
S8-C3	1.844
N1-H9	1.010
N1-H10	1.017
N2-H11	1.011
C3-H12	1.092
C4-H13	1.092
C4-H14	1.092
C5-H15	1.090
C5-H16	1.095
C6-H17	1.092
C6-H18	1.092
C7-H19	1.089
C7-H20	1.092

angle	value (degrees)
N1-N2-C3	116.1
N2-C3-C4	111.8
N2-C3-S8	110.7
C4-C3-S8	111.3
C3-C4-C5	113.0
C4-C5-C6	113.0
C5-C6-C7	112.0
C6-C7-S8	112.7
C7-S8-C3	98.8